Bonds broken and formed, computed (gas phase, 298.15 K, bond dissociation enthalpies in kcal/mol, ±0.5 kcal/mol)

NCC=C=CCC(=O)O + methane (C) → CCC=C=CCN + formic acid (O=CO); broken C-C in NCC=C=CCC(=O)O 79.4, C-H in methane (C) 104.7; formed C-C in CCC=C=CCN 77.1, C-H in formic acid (O=CO) 98.4; ΔH 184.1 - 175.5 = 8.6 kcal/mol

FC(F)CCCBr + chloromethane (CCl) → CC(F)F + ClCCCBr; broken C-C in FC(F)CCCBr 95.8, C-Cl in chloromethane (CCl) 83.6; formed C-C in CC(F)F 97.1, C-Cl in ClCCCBr 85.4; ΔH 179.4 - 182.5 = -3.1 kcal/mol

COCCOC(C)=N + hydrogen sulfide (S) → methanethiol (CS) + COCCOC=N; broken C-C in COCCOC(C)=N 95.3, S-H in hydrogen sulfide (S) 90.9; formed C-S in methanethiol (CS) 74.4, C-H in COCCOC=N 101.3; ΔH 186.2 - 175.7 = 10.5 kcal/mol